## Bond dissociation enthalpies of NC1CCC1S, computed (isolated molecules, 298.15 K, machine-learned potential, ±0.018 eV)

bond	radicals formed	bond dissociation enthalpy (eV)
C-N	[NH2] + SC1[CH]CC1	3.871
C-S	NC1[CH]CC1 + [SH]	3.388
N-H	[NH]C1CCC1S + [H]	4.341
C-H	N[C]1CCC1S + [H]	4.006
C-H	NC1[CH]CC1S + [H]	4.395
C-H	NC1C[CH]C1S + [H]	4.366
C-H	NC1CC[C]1S + [H]	4.094
S-H	NC1CCC1[S] + [H]	3.756